**Calculated geometry and vibrations (gas phase, Å, at the energy minimum)**

**COC(=O)n1cnc(Cc2ccccn2)n1, C10H10N4O2**

26
C10H10N4O2
C -1.5880 -1.1224 0.0124
H 3.1310 0.7455 4.5769
C -0.0948 -2.9885 -2.7482
N -0.0394 0.1578 1.4310
C 2.7388 1.6184 4.0706
O 1.3991 3.2234 2.4486
C -0.3519 -2.2367 -3.8849
N -0.4850 -2.6334 -1.5194
C -1.1605 -1.4891 -1.3901
H -0.4434 3.2577 0.5620
H 0.4492 -3.9214 -2.8175
C 1.1906 2.0414 2.4139
H -0.0098 -2.5761 -4.8515
H -1.2796 -0.4299 -4.5996
N -1.2833 1.3778 -0.0219
C -1.0555 -1.0468 -3.7408
C -0.5096 2.1879 0.6483
O 1.7644 1.1081 3.1465
H -2.6715 -0.9980 0.0429
H 3.5237 2.1422 3.5333
H -2.0065 0.2570 -2.3106
N 0.2498 1.4872 1.5294
C -1.4680 -0.6652 -2.4745
H 2.2647 2.2961 4.7744
H -1.3059 -1.9334 0.6774
C -0.9585 0.1404 0.4914

Harmonic vibrations (cm^-1): 13, 23, 55, 90, 96, 133, 143, 178, 210, 275, 315, 328, 364, 409, 419, 481, 542, 599, 628, 633, 708, 750, 766, 783, 821, 839, 856, 903, 909, 940, 984, 987, 1010, 1011, 1015, 1040, 1070, 1113, 1164, 1175, 1186, 1189, 1230, 1249, 1277, 1280, 1319, 1320, 1346, 1364, 1443, 1466, 1472, 1486, 1499, 1506, 1508, 1514, 1583, 1620, 1640, 1816, 3060, 3074, 3147, 3160, 3174, 3190, 3195, 3207, 3213, 3283
Zero-point energy: 525 kJ/mol
Entropy at 298.15 K (vibrations below 60 cm^-1 counted as 60): 494.6 J/(mol K)
Rotational constants (GHz): 1.355, 0.237, 0.223

**COC(=O)n1cnc(N[C@H](Br)c2c[nH]c(S(N)(=O)=O)n2)n1, C8H10BrN7O4S**

31
C8H10BrN7O4S
C 2.5546 -4.8288 -3.0262
H 0.0823 -0.4102 3.6705
N 0.5789 0.5608 -2.8009
N 0.9833 -1.3292 -1.5908
C 1.8787 -2.6629 -3.4487
H -4.0016 3.3806 2.9035
C -0.2705 -0.2041 0.6610
H 2.6190 -5.4783 -2.1623
H -0.4110 1.4025 -0.6139
H 3.5360 -4.6574 -3.4584
H 1.2909 -0.2565 -4.6434
H -0.8013 1.7404 4.7837
O -1.0788 4.9782 2.6742
C -0.5414 0.6764 1.8166
N -1.1060 1.9125 1.6339
H -3.2877 4.1209 1.5589
O 2.1607 -2.7461 -4.6134
N 0.0909 0.5402 -0.4664
N 1.3435 -1.4875 -2.9034
C -0.3268 0.4355 3.1496
C 0.5397 -0.0916 -1.5953
O -2.0903 3.8930 4.6806
S -1.8857 3.9767 3.2717
Br -1.9533 -1.3112 0.3429
C -1.2299 2.4025 2.8425
O 2.0132 -3.5960 -2.5261
N -0.7817 1.5515 3.7956
N -3.3410 4.0654 2.5663
H 1.8934 -5.2484 -3.7786
H 0.4548 -0.9818 0.8677
C 1.0871 -0.3469 -3.5916

Harmonic vibrations (cm^-1): 19, 20, 30, 44, 46, 74, 82, 86, 100, 120, 142, 161, 183, 187, 251, 258, 287, 315, 341, 348, 358, 394, 420, 426, 464, 494, 522, 551, 578, 596, 604, 615, 634, 669, 693, 731, 752, 767, 779, 797, 827, 874, 901, 906, 984, 991, 1021, 1029, 1059, 1093, 1114, 1151, 1178, 1185, 1188, 1218, 1231, 1256, 1277, 1286, 1320, 1329, 1362, 1402, 1435, 1445, 1475, 1484, 1498, 1499, 1508, 1515, 1575, 1596, 1612, 1624, 1813, 3074, 3160, 3164, 3193, 3284, 3286, 3535, 3600, 3646, 3652
Zero-point energy: 573 kJ/mol
Entropy at 298.15 K (vibrations below 60 cm^-1 counted as 60): 629.7 J/(mol K)
Rotational constants (GHz): 0.554, 0.091, 0.086